Bond dissociation enthalpies (calculated, isolated molecules, 298.15 K, ±0.019 eV)

CC(C)C(C)(N)O

bond	radicals formed	bond dissociation enthalpy (eV)
C-C	isopropyl radical, C[CH]C + C[C](N)O	3.593
C-C	CC(C)[C](N)O + methyl radical, [CH3]	3.702
C-C	methyl radical, [CH3] + C[CH]C(C)(N)O	3.796
C-N	C[C](O)C(C)C + amino radical, [NH2]	3.805
C-O	C[C](N)C(C)C + hydroxyl radical, [OH]	4.097
C-H	C[C](C)C(C)(N)O + hydrogen atom, [H]	4.189
C-H	[CH2]C(C)C(C)(N)O + hydrogen atom, [H]	4.381
N-H	CC(C)C(C)([NH])O + hydrogen atom, [H]	4.417
C-H	[CH2]C(N)(O)C(C)C + hydrogen atom, [H]	4.423
O-H	CC(C)C(C)(N)[O] + hydrogen atom, [H]	4.517

C#CCC(N)O

bond	radicals formed	bond dissociation enthalpy (eV)
C-C	C#C[CH2] + N[CH]O	3.353
C-N	C#CC[CH]O + amino radical, [NH2]	3.899
C-H	C#C[CH]C(N)O + hydrogen atom, [H]	3.974
C-H	C#CC[C](N)O + hydrogen atom, [H]	4.105
C-O	C#CC[CH]N + hydroxyl radical, [OH]	4.137
N-H	C#CCC([NH])O + hydrogen atom, [H]	4.438
O-H	C#CCC(N)[O] + hydrogen atom, [H]	4.664
C-C	[C]#C + [CH2]C(N)O	5.521
C-H	[C]#CCC(N)O + hydrogen atom, [H]	5.771

CCCC(C)CC1CC1

bond	radicals formed	bond dissociation enthalpy (eV)
C-C	C[CH]CCC + [CH2]C1CC1	3.654
C-C	[CH2]CC + C[CH]CC1CC1	3.769
C-C	CCC[CH]CC1CC1 + methyl radical, [CH3]	3.812
C-C	ethyl radical, [CH2]C + [CH2]C(C)CC1CC1	3.823
C-C	methyl radical, [CH3] + [CH2]CC(C)CC1CC1	3.846
C-H	CCCC(C)[CH]C1CC1 + hydrogen atom, [H]	4.183
C-H	CCC[C](C)CC1CC1 + hydrogen atom, [H]	4.193
C-H	C[CH]CC(C)CC1CC1 + hydrogen atom, [H]	4.251
C-C	[CH2]C(C)CCC + [CH]1CC1	4.251
C-H	CC[CH]C(C)CC1CC1 + hydrogen atom, [H]	4.277
C-H	[CH2]C(CCC)CC1CC1 + hydrogen atom, [H]	4.393
C-H	[CH2]CCC(C)CC1CC1 + hydrogen atom, [H]	4.397
C-H	CCCC(C)C[C]1CC1 + hydrogen atom, [H]	4.577
C-H	CCCC(C)CC1[CH]C1 + hydrogen atom, [H]	4.715

CC=C=O

bond	radicals formed	bond dissociation enthalpy (eV)
C-H	[CH2]C=C=O + hydrogen atom, [H]	3.907
C-C	methyl radical, [CH3] + [CH]=C=O	3.998
C-H	C[C]=C=O + hydrogen atom, [H]	4.366